## Conformers of C1CCC[C@H]2C[C@H]3CSCS[C@@H]3CC[C@H]2CC1 (calculated, gas phase, atoms numbered as in the SMILES, hydrogens last, machine-learned potential, ±0.1 kcal/mol)

conformer: shape | relative energy (kcal/mol)
1: C6 on C7 equatorial; C13 on C12 equatorial | 0.00
2: C6 on C7 equatorial; C13 on C12 equatorial | 1.81
3: C6 on C7 equatorial; C13 on C12 equatorial | 3.45
4: differs in other angles | 4.85
5: C6 on C7 equatorial; C13 on C12 equatorial | 5.24